Conformers of Nc1ccc([C@H]2N[C@H]2O)cc1, calculated (gas phase, atoms numbered as in the SMILES, hydrogens last, ±0.4 kJ/mol):

| conformer | shape | energy above the lowest (kJ/mol) |
| --- | --- | --- |
| 1 | H12-N1-C2-C3 -157°; C4-C5-C6-N7 -178°; N7-C8-O9-H19 51° | 0.0 |
| 2 | H12-N1-C2-C3 -157°; C4-C5-C6-N7 -145°; N7-C8-O9-H19 74° | 11.6 |
| 3 | H12-N1-C2-C3 27°; C4-C5-C6-N7 -124°; N7-C8-O9-H19 -86° | 18.1 |